Calculated positions (Å), molecules relaxed and distorted. Atoms in the order of the SMILES, hydrogens last

# C#C[C@@H]1CC[C@@H](CN)C1

0.39 eV higher:
atom x y z
C1 -2.20 2.01 -1.87
C2 -1.11 1.66 -1.69
C3 0.23 1.12 -1.38
C4 0.39 -0.39 -1.73
C5 0.43 -1.15 -0.39
C6 0.00 -0.18 0.66
C7 0.43 -0.49 2.06
N8 -0.02 -1.79 2.60
C9 0.52 1.15 0.12
H10 -3.20 2.42 -2.06
H11 0.97 1.71 -1.93
H12 -0.50 -0.66 -2.34
H13 1.28 -0.56 -2.39
H14 -0.09 -2.09 -0.44
H15 1.52 -1.36 -0.22
H16 -1.11 -0.13 0.61
H17 1.54 -0.54 2.10
H18 0.08 0.28 2.74
H19 0.21 -2.56 2.02
H20 -1.06 -1.76 2.64
H21 0.07 2.06 0.64
H22 1.59 1.21 0.28

Relaxed:
atom x y z
C1 -2.21 2.04 -1.88
C2 -1.10 1.64 -1.66
C3 0.24 1.12 -1.38
C4 0.37 -0.38 -1.75
C5 0.47 -1.14 -0.42
C6 -0.02 -0.16 0.65
C7 0.42 -0.50 2.06
N8 -0.06 -1.77 2.61
C9 0.53 1.16 0.14
H10 -3.19 2.41 -2.08
H11 0.96 1.73 -1.93
H12 -0.50 -0.70 -2.33
H13 1.25 -0.55 -2.38
H14 -0.09 -2.08 -0.44
H15 1.52 -1.40 -0.21
H16 -1.11 -0.12 0.62
H17 1.52 -0.52 2.10
H18 0.11 0.29 2.74
H19 0.23 -2.53 2.01
H20 -1.07 -1.78 2.62
H21 0.10 2.04 0.62
H22 1.61 1.19 0.29

# CC#C[C@@H]1NC(=O)[C@H]1C(C)(C)C

3.89 eV higher:
atom x y z
C1 0.06 3.62 -2.99
C2 0.36 2.40 -2.27
C3 0.58 1.36 -1.67
C4 0.81 0.10 -0.90
N5 0.87 -1.08 -1.72
C6 -0.26 -1.79 -1.06
O7 -0.74 -2.64 -1.30
C8 -0.49 -0.49 -0.17
C9 -0.23 -0.82 1.32
C10 -1.53 -1.46 1.78
C11 0.98 -1.70 1.65
C12 -0.21 0.47 2.12
H13 -0.03 3.39 -3.96
H14 0.87 4.26 -2.81
H15 -0.86 4.10 -2.53
H16 1.73 0.19 -0.38
H17 1.36 -1.31 -2.57
H18 -1.34 -0.01 -0.36
H19 -2.39 -0.89 1.69
H20 -1.41 -1.79 2.84
H21 -1.58 -2.50 1.26
H22 1.91 -1.30 1.37
H23 0.83 -2.67 1.16
H24 1.05 -1.86 2.69
H25 -1.00 1.13 1.85
H26 -0.08 0.38 3.18
H27 0.67 1.04 1.75

Relaxed:
atom x y z
C1 0.08 3.60 -2.96
C2 0.35 2.37 -2.23
C3 0.57 1.35 -1.63
C4 0.83 0.11 -0.90
N5 0.86 -1.11 -1.71
C6 -0.21 -1.71 -1.12
O7 -0.76 -2.76 -1.30
C8 -0.39 -0.52 -0.15
C9 -0.26 -0.82 1.35
C10 -1.54 -1.53 1.79
C11 0.94 -1.71 1.63
C12 -0.12 0.50 2.10
H13 -0.05 3.40 -4.02
H14 0.90 4.31 -2.84
H15 -0.83 4.08 -2.59
H16 1.71 0.22 -0.27
H17 1.38 -1.34 -2.55
H18 -1.31 0.03 -0.35
H19 -2.41 -0.90 1.64
H20 -1.48 -1.79 2.85
H21 -1.69 -2.45 1.21
H22 1.88 -1.25 1.32
H23 0.84 -2.67 1.13
H24 1.01 -1.90 2.71
H25 -0.98 1.16 1.91
H26 -0.08 0.32 3.17
H27 0.78 1.03 1.81